## Computed heats of reaction (isolated molecules, 298.15 K, machine-learned potential, ±3 kJ/mol)

{"reaction": "CSc1cccc(CO)n1 + OO → CS(=O)c1cccc(CO)n1 + O", "type": "oxidation of the sulfur atom with hydrogen peroxide", "heat_of_reaction_kj_per_mol": -203, "delta_g_kj_per_mol": -197, "log10_k": 34.5}